**Conformers, computed (isolated molecules, atoms numbered as in the SMILES, hydrogens last, ±0.1 kcal/mol)**

**CO/C(CCC#N)=N\CC(C)(C)C**

conformer: shape | ΔE (kcal/mol)
1: C1-O2-C3-C4 6°; O2-C3-C4-C5 -175°; C3-C4-C5-C6 69°; C3-N8-C9-C10 168°; N8-C9-C10-C11 60° | 0.00
2: C1-O2-C3-C4 0°; O2-C3-C4-C5 179°; C3-C4-C5-C6 180°; C3-N8-C9-C10 -111°; N8-C9-C10-C11 -59° | 0.12
3: C1-O2-C3-C4 11°; O2-C3-C4-C5 -173°; C3-C4-C5-C6 68°; C3-N8-C9-C10 115°; N8-C9-C10-C11 -62° | 0.16
4: C1-O2-C3-C4 12°; O2-C3-C4-C5 -174°; C3-C4-C5-C6 71°; C3-N8-C9-C10 -108°; N8-C9-C10-C11 64° | 1.08
5: C1-O2-C3-C4 -21°; O2-C3-C4-C5 -79°; C3-C4-C5-C6 177°; C3-N8-C9-C10 -174°; N8-C9-C10-C11 61° | 1.86

**CN(Cc1ccc(Cl)cc1)C(=O)CP(C)C**

1: C1-N2-C3-C4 79°; N2-C3-C4-C5 -102°; C1-N2-C11-O12 -173°; N2-C11-C13-P14 -80°; C11-C13-P14-C15 -164° | 0.00
2: C1-N2-C3-C4 -78°; N2-C3-C4-C5 -79°; C1-N2-C11-O12 171°; N2-C11-C13-P14 79°; C11-C13-P14-C15 62° | 0.01
3: C1-N2-C3-C4 -78°; N2-C3-C4-C5 -66°; C1-N2-C11-O12 175°; N2-C11-C13-P14 83°; C11-C13-P14-C15 65° | 0.02
4: C1-N2-C3-C4 -70°; N2-C3-C4-C5 109°; C1-N2-C11-O12 170°; N2-C11-C13-P14 -76°; C11-C13-P14-C15 -62° | 0.05

**C=C(C)/C=C/C=C\OC**

1: C1-C2-C4-C5 180°; C4-C5-C6-C7 -179°; C6-C7-O8-C9 -170° | 0.00
2: C1-C2-C4-C5 180°; C4-C5-C6-C7 -2°; C6-C7-O8-C9 -177° | 2.11
3: C1-C2-C4-C5 -180°; C4-C5-C6-C7 -179°; C6-C7-O8-C9 -1° | 2.76
4: C1-C2-C4-C5 -32°; C4-C5-C6-C7 -179°; C6-C7-O8-C9 -171° | 3.23
5: C1-C2-C4-C5 -33°; C4-C5-C6-C7 178°; C6-C7-O8-C9 -2° | 5.86

**C=C(C)/C=C\C=C/OC**

1: C1-C2-C4-C5 180°; C4-C5-C6-C7 -179°; C6-C7-O8-C9 -174° | 0.00
2: C1-C2-C4-C5 -44°; C4-C5-C6-C7 176°; C6-C7-O8-C9 -176° | 0.48
3: C1-C2-C4-C5 -44°; C4-C5-C6-C7 172°; C6-C7-O8-C9 -1° | 3.44
4: C1-C2-C4-C5 -179°; C4-C5-C6-C7 -179°; C6-C7-O8-C9 0° | 3.54
5: C1-C2-C4-C5 166°; C4-C5-C6-C7 -53°; C6-C7-O8-C9 -178° | 4.39

**C=C(C)/C=C\C=C\OC**

1: C1-C2-C4-C5 180°; C4-C5-C6-C7 -180°; C6-C7-O8-C9 0° | 0.00
2: C1-C2-C4-C5 45°; C4-C5-C6-C7 -178°; C6-C7-O8-C9 0° | 0.43
3: C1-C2-C4-C5 180°; C4-C5-C6-C7 -180°; C6-C7-O8-C9 -173° | 1.99
4: C1-C2-C4-C5 -44°; C4-C5-C6-C7 178°; C6-C7-O8-C9 -171° | 2.66
5: C1-C2-C4-C5 168°; C4-C5-C6-C7 -50°; C6-C7-O8-C9 -1° | 4.35

**C#CN1CCN(C=O)CC1**

conformer: shape; ΔE (kcal/mol)
1: C5-N6-C7-O8 178°; 0.00
2: C5-N6-C7-O8 177°; 0.46
3: C5-N6-C7-O8 3°; 5.69